**Conformers (computed, gas phase, atoms numbered as in the SMILES, hydrogens last, ±0.1 kcal/mol)**

CO[C@H]1[C@H](C(=O)N[C@]2(Cl)CCCN2C)CCCC[C@H]1[N+](=O)[O-]

conformer	shape	relative energy (kcal/mol)
1	C1-O2-C3-C4 153°; C3-C4-C5-O6 -74°; C4-C5-N7-C8 -171°; C5-N7-C8-Cl9 170°; C18-C19-N20-O21 59°	0.00
2	C1-O2-C3-C4 83°; C3-C4-C5-O6 -45°; C4-C5-N7-C8 179°; C5-N7-C8-Cl9 174°; C18-C19-N20-O21 -170°	0.35
3	C1-O2-C3-C4 143°; C3-C4-C5-O6 -59°; C4-C5-N7-C8 -175°; C5-N7-C8-Cl9 171°; C18-C19-N20-O21 52°	1.44
4	C1-O2-C3-C4 143°; C3-C4-C5-O6 -50°; C4-C5-N7-C8 -9°; C5-N7-C8-Cl9 -175°; C18-C19-N20-O21 -115°	1.51
5	C1-O2-C3-C4 82°; C3-C4-C5-O6 79°; C4-C5-N7-C8 176°; C5-N7-C8-Cl9 173°; C18-C19-N20-O21 17°	1.54

CO[C@H]1[C@H](C(=O)N[C@@]2(Cl)CCCN2C)CCCC[C@@H]1[N+](=O)[O-]

conformer	shape	relative energy (kcal/mol)
1	C1-O2-C3-C4 146°; C3-C4-C5-O6 -44°; C4-C5-N7-C8 -18°; C5-N7-C8-Cl9 -174°; C18-C19-N20-O21 -106°	0.00
2	C1-O2-C3-C4 136°; C3-C4-C5-O6 -124°; C4-C5-N7-C8 177°; C5-N7-C8-Cl9 -177°; C18-C19-N20-O21 -52°; hydrogen bond N7-H···O2 2.14 Å	0.21
3	C1-O2-C3-C4 116°; C3-C4-C5-O6 -62°; C4-C5-N7-C8 -14°; C5-N7-C8-Cl9 -177°; C18-C19-N20-O21 95°	0.40
4	C1-O2-C3-C4 112°; C3-C4-C5-O6 -34°; C4-C5-N7-C8 160°; C5-N7-C8-Cl9 -69°; C18-C19-N20-O21 -69°	1.65
5	C1-O2-C3-C4 114°; C3-C4-C5-O6 -66°; C4-C5-N7-C8 10°; C5-N7-C8-Cl9 -65°; C18-C19-N20-O21 -83°	2.45

CO[C@H]1[C@@H](C(=O)N[C@]2(Cl)CCCN2C)CCCC[C@H]1[N+](=O)[O-]

conformer	shape	relative energy (kcal/mol)
1	C1-O2-C3-C4 141°; C3-C4-C5-O6 -114°; C4-C5-N7-C8 -163°; C5-N7-C8-Cl9 72°; C18-C19-N20-O21 -154°; hydrogen bond N7-H···O2 2.18 Å	0.00
2	C1-O2-C3-C4 140°; C3-C4-C5-O6 -122°; C4-C5-N7-C8 -176°; C5-N7-C8-Cl9 171°; C18-C19-N20-O21 27°; hydrogen bond N7-H···O2 2.18 Å	0.64
3	C1-O2-C3-C4 112°; C3-C4-C5-O6 23°; C4-C5-N7-C8 -164°; C5-N7-C8-Cl9 69°; C18-C19-N20-O21 13°	2.23
4	C1-O2-C3-C4 146°; C3-C4-C5-O6 -113°; C4-C5-N7-C8 -168°; C5-N7-C8-Cl9 70°; C18-C19-N20-O21 68°; hydrogen bond N7-H···O2 1.99 Å	3.72
5	C1-O2-C3-C4 138°; C3-C4-C5-O6 -126°; C4-C5-N7-C8 167°; C5-N7-C8-Cl9 -48°; C18-C19-N20-O21 28°; hydrogen bond N7-H···O2 2.16 Å	4.29

C1C[C@H]2NCN[C@@H]2CN1

conformer	shape	relative energy (kcal/mol)
1	N4 on C3 equatorial; N6 on C7 equatorial	0.00
2	differs in other angles	4.92
3	differs in other angles	5.18
4	differs in other angles	6.42

N=C(Cc1ccccc1)c1ccco1

conformer	shape	relative energy (kcal/mol)
1	N1-C2-C3-C4 -108°; C2-C3-C4-C5 -131°; N1-C2-C10-C11 179°	0.00
2	N1-C2-C3-C4 0°; C2-C3-C4-C5 -89°; N1-C2-C10-C11 1°	0.54
3	N1-C2-C3-C4 106°; C2-C3-C4-C5 116°; N1-C2-C10-C11 -6°	1.88

OCC[C@@H]1C=C[C@@H](C(F)F)C=C1

conformer	shape	relative energy (kcal/mol)
1	H13-O1-C2-C3 -64°; O1-C2-C3-C4 72°; C2-C3-C4-C5 62°; C6-C7-C8-F9 -59°	0.00
2	H13-O1-C2-C3 177°; O1-C2-C3-C4 58°; C2-C3-C4-C5 -174°; C6-C7-C8-F9 -177°	0.43
3	H13-O1-C2-C3 179°; O1-C2-C3-C4 -180°; C2-C3-C4-C5 63°; C6-C7-C8-F9 -176°	0.77
4	H13-O1-C2-C3 -67°; O1-C2-C3-C4 -58°; C2-C3-C4-C5 -65°; C6-C7-C8-F9 -60°	0.81
5	H13-O1-C2-C3 62°; O1-C2-C3-C4 -72°; C2-C3-C4-C5 65°; C6-C7-C8-F9 67°	1.17